**Reaction enthalpies from bond strengths, calculated (isolated molecules, 298.15 K, bond dissociation enthalpies in kJ/mol, machine-learned potential, ±2 kJ/mol)**

COc1ccc(C(O)C(=O)CO)cc1 + water, O -> methyl hydroperoxide, COO + O=C(CO)C(O)c1ccccc1
Broken: O-C in COc1ccc(C(O)C(=O)CO)cc1 428.1, O-H in water, O 496.4
Formed: O-O in methyl hydroperoxide, COO 184.3, C-H in O=C(CO)C(O)c1ccccc1 473.2
ΔH = 924.5 - 657.5 = 267.0 kJ/mol

C[Si](C)(C)C(O)C(=O)CO + hydrogen sulfide, S -> O=C(S)CO + C[Si](C)(C)CO
Broken: C-C in C[Si](C)(C)C(O)C(=O)CO 340.1, S-H in hydrogen sulfide, S 380.5
Formed: C-S in O=C(S)CO 316.0, C-H in C[Si](C)(C)CO 377.4
ΔH = 720.6 - 693.4 = 27.2 kJ/mol

O=C(CO)C(O)C1CC1 + hydrogen fluoride, F -> fluorocyclopropane, FC1CC1 + O=C(CO)CO
Broken: C-C in O=C(CO)C(O)C1CC1 340.4, F-H in hydrogen fluoride, F 570.3
Formed: C-F in fluorocyclopropane, FC1CC1 501.2, C-H in O=C(CO)CO 338.1
ΔH = 910.7 - 839.3 = 71.4 kJ/mol